Computed bond dissociation enthalpies (gas phase, 298.15 K, some bonds left out, ±0.5 kcal/mol)

**C=C(C)CN**

| bond | radicals formed | bond dissociation enthalpy (kcal/mol) |
| --- | --- | --- |
| C-N | [CH2]C(=C)C + amino radical ([NH2]) | 72.7 |
| C-H | C=C(C)[CH]N + hydrogen atom ([H]) | 79.8 |
| C-H | [CH2]C(=C)CN + hydrogen atom ([H]) | 89.4 |
| C-C | C=[C]C + [CH2]N | 91.4 |
| C-C | C=[C]CN + methyl radical ([CH3]) | 99.4 |
| N-H | C=C(C)C[NH] + hydrogen atom ([H]) | 100.4 |
| C-H | [CH]=C(C)CN + hydrogen atom ([H]) | 111.9 |

**Nc1cccc(C(=O)NCC(=O)O)c1**

| bond | radicals formed | bond dissociation enthalpy (kcal/mol) |
| --- | --- | --- |
| C-H | Nc1cccc(C(=O)N[CH]C(=O)O)c1 + hydrogen atom ([H]) | 83.1 |
| C-C | [CH2]NC(=O)c1cccc(N)c1 + O=[C]O | 85.8 |
| C-N | [NH]C(=O)c1cccc(N)c1 + [CH2]C(=O)O | 90.7 |
| N-H | [NH]c1cccc(C(=O)NCC(=O)O)c1 + hydrogen atom ([H]) | 91.7 |
| C-N | Nc1cccc([C]=O)c1 + [NH]CC(=O)O | 96.7 |
| C-C | Nc1c[c]ccc1 + O=[C]NCC(=O)O | 102.4 |
| C-N | amino radical ([NH2]) + O=C(O)CNC(=O)c1c[c]ccc1 | 104.7 |
| N-H | Nc1cccc(C(=O)[N]CC(=O)O)c1 + hydrogen atom ([H]) | 108.5 |
| C-O | Nc1cccc(C(=O)NC[C]=O)c1 + hydroxyl radical ([OH]) | 110.4 |
| O-H | Nc1cccc(C(=O)NCC([O])=O)c1 + hydrogen atom ([H]) | 111.4 |
| C-H | Nc1cc[c]c(C(=O)NCC(=O)O)c1 + hydrogen atom ([H]) | 112.1 |
| C-H | Nc1[c]c(C(=O)NCC(=O)O)ccc1 + hydrogen atom ([H]) | 112.2 |
| C-H | Nc1c[c]cc(C(=O)NCC(=O)O)c1 + hydrogen atom ([H]) | 112.6 |
| C-H | Nc1[c]ccc(C(=O)NCC(=O)O)c1 + hydrogen atom ([H]) | 113.3 |

**COC(=O)c1nccc(CO)n1**

| bond | radicals formed | bond dissociation enthalpy (kcal/mol) |
| --- | --- | --- |
| C-H | COC(=O)c1nccc([CH]O)n1 + hydrogen atom ([H]) | 78.7 |
| C-O | [CH2]c1ccnc(C(=O)OC)n1 + hydroxyl radical ([OH]) | 85.5 |
| C-O | methyl radical ([CH3]) + [O]C(=O)c1nccc(CO)n1 | 87.1 |
| C-C | COC(=O)c1n[c]ccn1 + [CH2]O | 97.9 |
| C-C | CO[C]=O + OCc1ccn[c]n1 | 98.2 |
| C-H | [CH2]OC(=O)c1nccc(CO)n1 + hydrogen atom ([H]) | 99.2 |
| C-O | methoxy radical (C[O]) + O=[C]c1nccc(CO)n1 | 99.4 |
| O-H | COC(=O)c1nccc(C[O])n1 + hydrogen atom ([H]) | 106.7 |
| C-H | COC(=O)c1n[c]cc(CO)n1 + hydrogen atom ([H]) | 107.7 |
| C-H | COC(=O)c1nc[c]c(CO)n1 + hydrogen atom ([H]) | 114.7 |

**O=C(Nc1ccc2cnccc2c1)n1ccnc1**

| bond | radicals formed | bond dissociation enthalpy (kcal/mol) |
| --- | --- | --- |
| C-N | O=[C]Nc1ccc2cnccc2c1 + C1=CN=C[N]1 | 82.1 |
| C-N | O=[C]n1ccnc1 + [NH]c1ccc2cnccc2c1 | 84.7 |
| N-H | O=C([N]c1ccc2cnccc2c1)n1ccnc1 + hydrogen atom ([H]) | 93.0 |
| C-H | O=C(Nc1ccc2[c]nccc2c1)n1ccnc1 + hydrogen atom ([H]) | 106.0 |
| C-H | O=C(Nc1ccc2cn[c]cc2c1)n1ccnc1 + hydrogen atom ([H]) | 108.9 |
| C-H | O=C(Nc1[c]cc2cnccc2c1)n1ccnc1 + hydrogen atom ([H]) | 113.1 |
| C-H | O=C(Nc1c[c]c2cnccc2c1)n1ccnc1 + hydrogen atom ([H]) | 113.8 |
| C-H | O=C(Nc1ccc2cnc[c]c2c1)n1ccnc1 + hydrogen atom ([H]) | 114.0 |
| C-H | O=C(Nc1ccc2cnccc2c1)n1[c]ncc1 + hydrogen atom ([H]) | 114.3 |
| C-H | O=C(Nc1[c]c2ccncc2cc1)n1ccnc1 + hydrogen atom ([H]) | 114.7 |
| C-H | O=C(Nc1ccc2cnccc2c1)n1c[c]nc1 + hydrogen atom ([H]) | 117.7 |
| C-H | O=C(Nc1ccc2cnccc2c1)n1[c]cnc1 + hydrogen atom ([H]) | 118.4 |

**C=CC1CCCCC1S**

| bond | radicals formed | bond dissociation enthalpy (kcal/mol) |
| --- | --- | --- |
| C-S | C=CC1[CH]CCCC1 + sulfanyl radical ([SH]) | 75.4 |
| C-H | C=C[C]1CCCCC1S + hydrogen atom ([H]) | 85.0 |
| S-H | C=CC1CCCCC1[S] + hydrogen atom ([H]) | 88.0 |
| C-H | C=CC1CCCC[C]1S + hydrogen atom ([H]) | 93.1 |
| C-H | C=CC1C[CH]CCC1S + hydrogen atom ([H]) | 99.2 |
| C-H | C=CC1CC[CH]CC1S + hydrogen atom ([H]) | 99.2 |
| C-H | C=CC1[CH]CCCC1S + hydrogen atom ([H]) | 99.3 |
| C-C | vinyl radical ([CH]=C) + SC1[CH]CCCC1 | 99.6 |
| C-H | C=CC1CCC[CH]C1S + hydrogen atom ([H]) | 99.7 |
| C-H | C=[C]C1CCCCC1S + hydrogen atom ([H]) | 108.0 |
| C-H | [CH]=CC1CCCCC1S + hydrogen atom ([H]) | 111.4 |

**SC1C=CCC=C1**

| bond | radicals formed | bond dissociation enthalpy (kcal/mol) |
| --- | --- | --- |
| C-S | sulfanyl radical ([SH]) + [CH]1C=CCC=C1 | 51.4 |
| C-H | S[C]1C=CCC=C1 + hydrogen atom ([H]) | 74.4 |
| C-H | SC1C=C[CH]C=C1 + hydrogen atom ([H]) | 74.9 |
| S-H | [S]C1C=CCC=C1 + hydrogen atom ([H]) | 88.2 |
| C-H | SC1C=[C]CC=C1 + hydrogen atom ([H]) | 110.0 |
| C-H | SC1[C]=CCC=C1 + hydrogen atom ([H]) | 111.3 |

**CP(C)C1C=CC1**

| bond | radicals formed | bond dissociation enthalpy (kcal/mol) |
| --- | --- | --- |
| C-P | C[P]C + [CH]1C=CC1 | 64.2 |
| C-P | methyl radical ([CH3]) + C[P]C1C=CC1 | 74.3 |
| C-H | CP(C)[C]1C=CC1 + hydrogen atom ([H]) | 87.2 |
| C-H | CP(C)C1[CH]C=C1 + hydrogen atom ([H]) | 90.7 |
| C-H | [CH2]P(C)C1C=CC1 + hydrogen atom ([H]) | 97.2 |
| C-H | CP(C)C1C=[C]C1 + hydrogen atom ([H]) | 111.3 |
| C-H | CP(C)C1[C]=CC1 + hydrogen atom ([H]) | 111.3 |

**C#CCC=COC(C=C)OC(C)=O**

| bond | radicals formed | bond dissociation enthalpy (kcal/mol) |
| --- | --- | --- |
| C-O | C#CCC=C[O] + C=C[CH]OC(C)=O | 50.6 |
| C-O | C#CCC=CO[CH]C=C + CC([O])=O | 75.3 |
| C-H | C#C[CH]C=COC(C=C)OC(C)=O + hydrogen atom ([H]) | 78.1 |
| C-H | C#CCC=CO[C](C=C)OC(C)=O + hydrogen atom ([H]) | 88.0 |
| C-C | C#C[CH2] + [CH]=COC(C=C)OC(C)=O | 91.2 |
| C-C | C#CCC=COC(C=C)O[C]=O + methyl radical ([CH3]) | 94.5 |
| C-O | C#CCC=COC([O])C=C + acetyl radical (C[C]=O) | 98.3 |
| C-H | C#CCC=COC(C=C)OC([CH2])=O + hydrogen atom ([H]) | 98.8 |
| C-O | [CH]=CCC#C + C=CC([O])OC(C)=O | 99.9 |
| C-C | C#CCC=CO[CH]OC(C)=O + vinyl radical ([CH]=C) | 101.3 |
| C-C | [C]#C + [CH2]C=COC(C=C)OC(C)=O | 108.5 |
| C-H | C#CCC=[C]OC(C=C)OC(C)=O + hydrogen atom ([H]) | 108.9 |
| C-H | C#CCC=COC([C]=C)OC(C)=O + hydrogen atom ([H]) | 111.1 |
| C-H | C#CC[C]=COC(C=C)OC(C)=O + hydrogen atom ([H]) | 112.2 |
| C-H | [CH]=CC(OC=CCC#C)OC(C)=O + hydrogen atom ([H]) | 112.5 |
| C-H | [C]#CCC=COC(C=C)OC(C)=O + hydrogen atom ([H]) | 133.3 |